Computed reaction enthalpies from bond strengths (gas phase, 298.15 K, bond dissociation enthalpies in kJ/mol, ±2 kJ/mol)

C=C(C)BCCC#N + OO -> N#CCO + C=C(C)BCO; broken C-C in C=C(C)BCCC#N 314, O-O in OO 210; formed C-O in N#CCO 348, C-O in C=C(C)BCO 347; ΔH 524 - 695 = -171 kJ/mol

CSC=C[N+](=O)[O-] + O -> CO + O=[N+]([O-])C=CS; broken C-S in CSC=C[N+](=O)[O-] 294, O-H in O 496; formed C-O in CO 384, S-H in O=[N+]([O-])C=CS 348; ΔH 790 - 732 = 58 kJ/mol

N#Cc1ccc(S)cc1 + CCl -> C + N#Cc1ccc(S)c(Cl)c1; broken H-C in N#Cc1ccc(S)cc1 475, C-Cl in CCl 350; formed H-C in C 438, C-Cl in N#Cc1ccc(S)c(Cl)c1 404; ΔH 825 - 842 = -17 kJ/mol